Computed positions (Å), relaxed molecules. Atoms in the order of the SMILES, hydrogens last

atom x y z
C1 -0.525 0.832 2.242
N2 0.154 0.357 1.045
C3 1.574 0.172 1.308
C4 -0.436 -0.887 0.560
C5 -1.854 -0.887 0.106
C6 -0.965 -0.912 -0.839
C7 -0.545 -0.735 -2.244
C8 0.593 0.285 -2.303
O9 0.266 1.497 -1.666
H10 -1.576 1.004 2.019
H11 -0.455 0.114 3.070
H12 -0.082 1.774 2.562
H13 1.755 -0.571 2.098
H14 2.014 1.118 1.617
H15 2.076 -0.162 0.402
H16 -0.004 -1.780 1.018
H17 -2.880 -0.811 0.414
H18 -1.392 -0.398 -2.840
H19 -0.193 -1.685 -2.654
H20 1.491 -0.162 -1.863
H21 0.816 0.524 -3.342
H22 0.166 1.312 -0.714

SMILES: CN(C)[C@H]1C=C1CCO


atom x y z
C1 1.972 -3.516 -1.212
C2 1.523 -2.086 -1.301
O3 2.257 -1.195 -1.671
C4 0.085 -1.799 -0.877
C5 0.028 -1.508 0.604
N6 0.220 -2.580 1.384
C7 0.165 -2.430 2.706
C8 -0.097 -1.214 3.321
C9 -0.295 -0.107 2.512
C10 -0.227 -0.226 1.122
C11 -0.458 0.977 0.291
C12 -1.574 1.782 0.538
C13 -1.805 2.939 -0.191
C14 -0.915 3.332 -1.192
N15 -1.107 4.526 -1.888
C16 0.206 2.537 -1.440
C17 0.430 1.378 -0.712
H18 3.034 -3.591 -1.423
H19 1.405 -4.111 -1.930
H20 1.736 -3.900 -0.220
H21 -0.286 -0.959 -1.457
H22 -0.528 -2.680 -1.065
H23 0.332 -3.324 3.293
H24 -0.137 -1.138 4.397
H25 -0.487 0.864 2.947
H26 -2.280 1.490 1.304
H27 -2.678 3.543 0.017
H28 -0.672 4.552 -2.795
H29 -2.063 4.834 -1.930
H30 0.913 2.833 -2.204
H31 1.305 0.781 -0.928

SMILES: CC(=O)Cc1ncccc1-c1ccc(N)cc1